Calculated bond dissociation enthalpies (isolated molecules, 298.15 K, ±1.9 kJ/mol)

**NC(CF)CBr**

bond: radicals formed | bond dissociation enthalpy (kJ/mol)
- C-Br: [CH2]C(N)CF + [Br] | 298
- C-C: N[CH]CBr + [CH2]F | 332
- C-C: N[CH]CF + [CH2]Br | 343
- C-N: [NH2] + FC[CH]CBr | 356
- C-H: N[C](CF)CBr + [H] | 361
- C-H: NC([CH]Br)CF + [H] | 416
- C-H: NC([CH]F)CBr + [H] | 421
- N-H: [NH]C(CF)CBr + [H] | 425
- C-F: [CH2]C(N)CBr + [F] | 473

**NC(CF)CC(=O)O**

- C-C: N[CH]CF + [CH2]C(=O)O | 331
- C-C: N[CH]CC(=O)O + [CH2]F | 357
- C-N: [NH2] + O=C(O)C[CH]CF | 370
- C-H: N[C](CF)CC(=O)O + [H] | 383
- C-C: [CH2]C(N)CF + O=[C]O | 393
- C-H: NC([CH]C(=O)O)CF + [H] | 399
- C-H: NC([CH]F)CC(=O)O + [H] | 424
- N-H: [NH]C(CF)CC(=O)O + [H] | 426
- C-O: NC(CF)C[C]=O + [OH] | 461
- O-H: NC(CF)CC([O])=O + [H] | 463
- C-F: [CH2]C(N)CC(=O)O + [F] | 475

**NC(CF)CC1CC1**

- C-C: N[CH]CF + [CH2]C1CC1 | 331
- C-C: N[CH]CC1CC1 + [CH2]F | 358
- C-N: [NH2] + FC[CH]CC1CC1 | 366
- C-H: N[C](CF)CC1CC1 + [H] | 381
- C-H: NC([CH]C1CC1)CF + [H] | 405
- C-C: [CH2]C(N)CF + [CH]1CC1 | 413
- C-H: NC([CH]F)CC1CC1 + [H] | 423
- N-H: [NH]C(CF)CC1CC1 + [H] | 426
- C-H: NC(CF)C[C]1CC1 + [H] | 443
- C-H: NC(CF)CC1[CH]C1 + [H] | 456
- C-F: [CH2]C(N)CC1CC1 + [F] | 477

**NC(CO)C(F)(F)F**

- C-C: N[CH]C(F)(F)F + [CH2]O | 341
- C-N: [NH2] + OC[CH]C(F)(F)F | 381
- C-H: N[C](CO)C(F)(F)F + [H] | 387
- C-H: NC([CH]O)C(F)(F)F + [H] | 395
- C-C: N[CH]CO + F[C](F)F | 395
- C-O: [CH2]C(N)C(F)(F)F + [OH] | 401
- N-H: [NH]C(CO)C(F)(F)F + [H] | 434
- O-H: NC(C[O])C(F)(F)F + [H] | 449
- C-F: NC(CO)[C](F)F + [F] | 533